Geometry of C/C(O)=C/c1ccc(C#N)cc1, C10H9NO (computed, gas phase, Å, at the energy minimum)

Rotational constants (GHz): 3.363, 0.417, 0.382

21
C/C(O)=C/c1ccc(C#N)cc1
H 0.15 -2.45 -0.08
H 2.94 0.25 -2.83
H 1.68 0.95 -3.87
C 1.18 -0.13 -0.91
C 0.20 -0.32 0.16
C -2.65 -0.97 3.24
C -0.24 -1.61 0.48
H 1.95 -0.88 -1.02
C -1.17 -1.83 1.48
C -1.25 0.54 1.92
H -1.62 1.37 2.49
C -1.69 -0.75 2.20
C 2.17 1.01 -2.90
C -0.31 0.75 0.92
H -0.49 1.63 -1.26
H -1.51 -2.83 1.71
C 1.16 0.86 -1.82
H 0.07 1.75 0.75
O 0.21 1.83 -1.89
N -3.43 -1.15 4.08
H 2.64 1.99 -2.83